## Calculated bond dissociation enthalpies of CC(=O)C1CC(Br)C(=O)O1 (gas phase, 298.15 K, from a machine-learned potential, ±0.5 kcal/mol)

bond	radicals formed	bond dissociation enthalpy (kcal/mol)
C-Br	CC(=O)C1C[CH]C(=O)O1 + [Br] (bromine atom)	62.2
C-C	C[C]=O (acetyl radical) + O=C1O[CH]CC1Br	81.6
C-H	CC(=O)[C]1CC(Br)C(=O)O1 + [H] (hydrogen atom)	86.7
C-C	[CH3] (methyl radical) + O=[C]C1CC(Br)C(=O)O1	87.5
C-H	CC(=O)C1C[C](Br)C(=O)O1 + [H] (hydrogen atom)	92.3
C-H	[CH2]C(=O)C1CC(Br)C(=O)O1 + [H] (hydrogen atom)	95.9
C-H	CC(=O)C1[CH]C(Br)C(=O)O1 + [H] (hydrogen atom)	96.3